Proton affinities, computed (isolated molecules, 298.15 K, from a machine-learned potential, ±0.02 eV):

NC(=O)C1CCSCN1:

| ion formed | atom | proton affinity (eV) |
| --- | --- | --- |
| NC(=O)C1CCSC[NH2+]1 | N | 9.600 |
| NC(=[OH+])C1CCSCN1 | O | 9.239 |
| NC(=O)C1CC[SH+]CN1 | S | 8.717 |

COCC(=O)NCF:

| ion formed | atom | proton affinity (eV) |
| --- | --- | --- |
| COCC(=[OH+])NCF | O | 8.936 |